Calculated acidities (gas phase, 298.15 K, ±2 kJ/mol)

CCNNc1nnns1

| ion formed | atom | deprotonation enthalpy (kJ/mol) |
| --- | --- | --- |
| CCN[N-]c1nnns1 | N | 1407 |
| CC[N-]Nc1nnns1 | N | 1495 |

CCNc1c(C(F)F)cnn1C(N)=O

| ion formed | atom | deprotonation enthalpy (kJ/mol) |
| --- | --- | --- |
| CCNc1c(C(F)F)cnn1C([NH-])=O | N | 1445 |
| CC[N-]c1c(C(F)F)cnn1C(N)=O | N | 1474 |

CCNc1c[nH]cn1

| ion formed | atom | deprotonation enthalpy (kJ/mol) |
| --- | --- | --- |
| CCNc1c[n-]cn1 | N | 1469 |
| CC[N-]c1c[nH]cn1 | N | 1570 |

CCNc1cc(B(OC(N)=O)OC(=O)O)nc(C#N)c1C(N)=O

| ion formed | atom | deprotonation enthalpy (kJ/mol) |
| --- | --- | --- |
| CCNc1cc(B(OC(N)=O)OC(=O)[O-])nc(C#N)c1C(N)=O | O | 1336 |
| CC[N-]c1cc(B(OC(N)=O)OC(=O)O)nc(C#N)c1C(N)=O | N | 1401 |
| CCNc1cc(B(OC(N)=O)OC(=O)O)nc(C#N)c1C([NH-])=O | N | 1427 |
| CCNc1cc(B(OC([NH-])=O)OC(=O)O)nc(C#N)c1C(N)=O | N | 1433 |

CCNc1cc2ccc(NC)cc2nc1O

| ion formed | atom | deprotonation enthalpy (kJ/mol) |
| --- | --- | --- |
| CCNc1cc2ccc(NC)cc2nc1[O-] | O | 1426 |
| CC[N-]c1cc2ccc(NC)cc2nc1O | N | 1460 |
| CCNc1cc2ccc([N-]C)cc2nc1O | N | 1502 |

CCNc1cccnc1

| ion formed | atom | deprotonation enthalpy (kJ/mol) |
| --- | --- | --- |
| CC[N-]c1cccnc1 | N | 1501 |

CCNc1nc(Cl)cs1

| ion formed | atom | deprotonation enthalpy (kJ/mol) |
| --- | --- | --- |
| CC[N-]c1nc(Cl)cs1 | N | 1446 |

CCNc1ncco1

| ion formed | atom | deprotonation enthalpy (kJ/mol) |
| --- | --- | --- |
| CC[N-]c1ncco1 | N | 1493 |